Calculated vibrations of C[Si](C)(C[N+](=O)[O-])c1ccnnn1, C6H10N4O2Si (gas phase, harmonic)

Harmonic vibrations (cm^-1): 21, 31, 45, 84, 108, 115, 149, 161, 183, 186, 190, 254, 294, 307, 379, 456, 478, 587, 670, 682, 701, 717, 739, 743, 762, 779, 812, 839, 857, 867, 879, 938, 943, 1007, 1010, 1104, 1145, 1188, 1196, 1225, 1294, 1299, 1304, 1401, 1405, 1451, 1457, 1461, 1464, 1473, 1555, 1595, 1597, 3031, 3036, 3090, 3115, 3119, 3121, 3130, 3169, 3190, 3205
Zero-point energy: 105.5 kcal/mol
Entropy at 298.15 K (vibrations below 60 cm^-1 counted as 60): 504.4 J/(mol K)
Rotational constants (GHz): 1.085, 0.507, 0.435